**Effects of one substituent (calculated, gas phase, 298.15 K, ±0.02 eV)**

Bond dissociation enthalpy:

substituent	molecule	product	bond dissociation enthalpy (eV)
dihydroxyboryl	NCC(=O)SCB(O)O	N[CH]C(=O)SCB(O)O + [H]	3.274
methoxy	COCSC(=O)CN	COCSC(=O)[CH]N + [H]	3.370
methylsulfinyl	CS(=O)CSC(=O)CN	CS(=O)CSC(=O)[CH]N + [H]	3.375
H	CSC(=O)CN	CSC(=O)[CH]N + [H]	3.395
4-aminophenyl	NCC(=O)SCc1ccc(N)cc1	N[CH]C(=O)SCc1ccc(N)cc1 + [H]	3.396
cyclopropyl	NCC(=O)SCC1CC1	N[CH]C(=O)SCC1CC1 + [H]	3.397

substituent	molecule	product	bond dissociation enthalpy (eV)
dimethylamino	CC(N)C(=O)OCN(C)C	CC([NH])C(=O)OCN(C)C + [H]	4.382
methyl	CCOC(=O)C(C)N	CCOC(=O)C(C)[NH] + [H]	4.385
cyclopropyl	CC(N)C(=O)OCC1CC1	CC([NH])C(=O)OCC1CC1 + [H]	4.386
acetyl	CC(=O)COC(=O)C(C)N	CC(=O)COC(=O)C(C)[NH] + [H]	4.389
H	COC(=O)C(C)N	COC(=O)C(C)[NH] + [H]	4.389
ethyl	CCCOC(=O)C(C)N	CCCOC(=O)C(C)[NH] + [H]	4.390
carboxy	CC(N)C(=O)OCC(=O)O	CC([NH])C(=O)OCC(=O)O + [H]	4.394
hydroxy	CC(N)C(=O)OCO	CC([NH])C(=O)OCO + [H]	4.397
acetoxy	CC(=O)OCOC(=O)C(C)N	CC(=O)OCOC(=O)C(C)[NH] + [H]	4.401
amino	CC(N)C(=O)OCN	CC([NH])C(=O)OCN + [H]	4.404
bromo	CC(N)C(=O)OCBr	CC([NH])C(=O)OCBr + [H]	4.407
cyano	CC(N)C(=O)OCC#N	CC([NH])C(=O)OCC#N + [H]	4.423

Deprotonation enthalpy:

substituent	molecule	product	deprotonation enthalpy (eV)
formyl	O=CCCC[N+](=O)[O-]	O=C[CH-]CC[N+](=O)[O-]	15.219
acetyl	CC(=O)CCC[N+](=O)[O-]	CC(=O)[CH-]CC[N+](=O)[O-]	15.359
methylsulfonyl	CS(=O)(=O)CCC[N+](=O)[O-]	CS(=O)(=O)[CH-]CC[N+](=O)[O-]	15.399
carboxy	O=C(O)CCC[N+](=O)[O-]	O=C(O)[CH-]CC[N+](=O)[O-]	15.428
methoxycarbonyl	COC(=O)CCC[N+](=O)[O-]	COC(=O)[CH-]CC[N+](=O)[O-]	15.560
cyano	N#CCCC[N+](=O)[O-]	N#C[CH-]CC[N+](=O)[O-]	15.591
carbamoyl	NC(=O)CCC[N+](=O)[O-]	NC(=O)[CH-]CC[N+](=O)[O-]	15.697